# Conformers, computed (isolated molecules, atoms numbered as in the SMILES, hydrogens last, machine-learned potential, ±0.004 eV)

## C=CO[C@@H](/C=C/COC)C(=C)C

{"conformer": "1", "shape": "C1-C2-O3-C4 -5°; C2-O3-C4-C5 80°; O3-C4-C5-C6 10°; C5-C6-C7-O8 124°; C6-C7-O8-C9 -67°", "delta_e_ev": 0.000}
{"conformer": "2", "shape": "C1-C2-O3-C4 -7°; C2-O3-C4-C5 81°; O3-C4-C5-C6 8°; C5-C6-C7-O8 -124°; C6-C7-O8-C9 70°", "delta_e_ev": 0.012}
{"conformer": "3", "shape": "C1-C2-O3-C4 1°; C2-O3-C4-C5 164°; O3-C4-C5-C6 142°; C5-C6-C7-O8 125°; C6-C7-O8-C9 177°", "delta_e_ev": 0.013}
{"conformer": "4", "shape": "C1-C2-O3-C4 -7°; C2-O3-C4-C5 81°; O3-C4-C5-C6 9°; C5-C6-C7-O8 -1°; C6-C7-O8-C9 -180°", "delta_e_ev": 0.026}
{"conformer": "5", "shape": "C1-C2-O3-C4 -7°; C2-O3-C4-C5 81°; O3-C4-C5-C6 6°; C5-C6-C7-O8 122°; C6-C7-O8-C9 176°", "delta_e_ev": 0.033}

## C=CO[C@@H](/C=C\COC)C(=C)C

{"conformer": "1", "shape": "C1-C2-O3-C4 2°; C2-O3-C4-C5 166°; O3-C4-C5-C6 -143°; C5-C6-C7-O8 133°; C6-C7-O8-C9 -71°", "delta_e_ev": 0.000}
{"conformer": "2", "shape": "C1-C2-O3-C4 -6°; C2-O3-C4-C5 78°; O3-C4-C5-C6 21°; C5-C6-C7-O8 166°; C6-C7-O8-C9 179°", "delta_e_ev": 0.014}
{"conformer": "3", "shape": "C1-C2-O3-C4 1°; C2-O3-C4-C5 166°; O3-C4-C5-C6 -139°; C5-C6-C7-O8 -127°; C6-C7-O8-C9 72°", "delta_e_ev": 0.019}
{"conformer": "4", "shape": "C1-C2-O3-C4 6°; C2-O3-C4-C5 160°; O3-C4-C5-C6 -138°; C5-C6-C7-O8 3°; C6-C7-O8-C9 -180°", "delta_e_ev": 0.027}